Molecules relaxed and distorted, calculated positions (Å). Atoms in the order of the SMILES, hydrogens last

CC(C)/C=N/CC1CC1

Relaxed:
24
positions
C 0.797 -2.160 1.534
C -0.625 -1.717 1.197
C -1.479 -2.909 0.772
C -0.583 -0.697 0.102
N -0.956 0.503 0.263
C -0.813 1.397 -0.874
C 0.181 2.480 -0.560
C 0.934 3.122 -1.688
C 1.639 2.183 -0.745
H 1.398 -1.321 1.881
H 0.785 -2.922 2.314
H 1.284 -2.589 0.657
H -1.073 -1.235 2.066
H -1.494 -3.667 1.553
H -2.505 -2.606 0.568
H -1.076 -3.368 -0.132
H -0.192 -1.048 -0.866
H -0.485 0.859 -1.775
H -1.789 1.838 -1.080
H -0.081 3.112 0.277
H 0.732 2.766 -2.688
H 1.159 4.174 -1.618
H 1.898 1.201 -1.117
H 2.342 2.603 -0.043

3.6 kcal/mol higher:
24
positions
C 0.797 -2.160 1.534
C -0.625 -1.717 1.197
C -1.479 -2.909 0.772
C -0.583 -0.697 0.102
N -0.956 0.503 0.263
C -0.813 1.397 -0.874
C 0.181 2.480 -0.560
C 0.934 3.122 -1.688
C 1.639 2.183 -0.745
H 1.398 -1.321 1.881
H 0.785 -2.922 2.314
H 1.284 -2.589 0.657
H -1.073 -1.235 2.066
H -1.494 -3.742 1.631
H -2.505 -2.606 0.568
H -1.076 -3.368 -0.132
H -0.192 -1.048 -0.866
H -0.485 0.859 -1.775
H -1.789 1.838 -1.080
H -0.081 3.112 0.277
H 0.732 2.766 -2.688
H 1.159 4.174 -1.618
H 1.898 1.201 -1.117
H 2.342 2.603 -0.043

CN(CO)[N+](=O)[O-]

Relaxed:
13
positions
C 1.047 0.294 -1.076
N 0.383 -0.326 0.064
C -0.994 -0.762 -0.077
O -1.919 0.289 -0.095
N 0.644 0.294 1.269
O 1.660 0.958 1.348
O -0.162 0.106 2.175
H 0.753 -0.273 -1.953
H 2.122 0.232 -0.951
H 0.754 1.336 -1.197
H -1.050 -1.257 -1.042
H -1.205 -1.473 0.717
H -2.032 0.580 0.816

83.5 kcal/mol higher:
13
positions
C 1.147 0.285 -1.062
N 0.245 -0.291 -0.031
C -0.919 -0.630 -0.021
O -1.900 0.357 -0.123
N 0.544 0.285 1.208
O 1.733 0.929 1.293
O -0.177 0.072 2.201
H 0.851 -0.198 -1.841
H 2.107 0.152 -1.015
H 0.729 1.215 -1.067
H -1.076 -1.328 -1.047
H -1.179 -1.439 0.733
H -2.054 0.632 0.720